Calculated isomers (isolated molecules, 298.15 K, machine-learned potential, ±0.04 eV):

C16H14N6O2

isomer,enthalpy above the lowest of these (eV)
C=Cn1cc(C(=O)[C@@H]2C[C@H](NC(C)=O)c3nnccc32)c(C#N)n1,0.256
CC(=O)c1cnc(N(C)c2ccncn2)c2ncc(/C=N/O)cc12,0.000

C13H20N2O2S

isomer,enthalpy above the lowest of these (eV)
CC(=O)[C@@]1(S)CCc2c(noc2C(C)(C)C)NC1,1.171
CO[C@@H]1CCCCCN[C@H]1C(=O)Nc1cccs1,0.661
Nc1cccc(NS(=O)(=O)C2CCCCCC2)c1,0.000